Conformers, computed (gas phase, atoms numbered as in the SMILES, hydrogens last, ±0.4 kJ/mol)

**CC[C@@H]1CC[C@H]1c1ccc(C)cc1**

| conformer | shape | ΔE (kJ/mol) |
| --- | --- | --- |
| 1 | C1-C2-C3-C4 172°; C5-C6-C7-C8 52° | 0.00 |
| 2 | C1-C2-C3-C4 -68°; C5-C6-C7-C8 52° | 0.67 |
| 3 | C1-C2-C3-C4 62°; C5-C6-C7-C8 145° | 8.23 |
| 4 | C1-C2-C3-C4 -75°; C5-C6-C7-C8 28° | 9.77 |

**N#Cc1ccc(C[C@@H](CO)CC(=O)O)cc1**

| conformer | shape | ΔE (kJ/mol) |
| --- | --- | --- |
| 1 | C5-C6-C7-C8 -89°; C6-C7-C8-C9 62°; C7-C8-C9-O10 47°; C8-C9-O10-H24 57°; C7-C8-C11-C12 -56°; hydrogen bond O10-H···O13 1.88 Å | 0.00 |
| 2 | C5-C6-C7-C8 75°; C6-C7-C8-C9 66°; C7-C8-C9-O10 61°; C8-C9-O10-H24 178°; C7-C8-C11-C12 71° | 0.57 |
| 3 | C5-C6-C7-C8 87°; C6-C7-C8-C9 -62°; C7-C8-C9-O10 -54°; C8-C9-O10-H24 -172°; C7-C8-C11-C12 65° | 4.10 |
| 4 | C5-C6-C7-C8 102°; C6-C7-C8-C9 -177°; C7-C8-C9-O10 -176°; C8-C9-O10-H24 71°; C7-C8-C11-C12 -59° | 6.32 |
| 5 | C5-C6-C7-C8 110°; C6-C7-C8-C9 173°; C7-C8-C9-O10 -60°; C8-C9-O10-H24 -169°; C7-C8-C11-C12 167° | 6.35 |

**C#C[C@@H]1[C@@H]2NC[C@H]3CCCC[C@@H]3[C@@H]2[C@@]1(F)CC(=O)c1nncs1**

| conformer | shape | ΔE (kJ/mol) |
| --- | --- | --- |
| 1 | C13-C14-C16-C17 176°; C14-C16-C17-O18 99°; C16-C17-C19-N20 -14° | 0.00 |
| 2 | C13-C14-C16-C17 49°; C14-C16-C17-O18 68°; C16-C17-C19-N20 -2° | 4.88 |
| 3 | C13-C14-C16-C17 169°; C14-C16-C17-O18 -84°; C16-C17-C19-N20 13° | 5.40 |
| 4 | C13-C14-C16-C17 53°; C14-C16-C17-O18 2°; C16-C17-C19-N20 1° | 5.88 |
| 5 | C13-C14-C16-C17 53°; C14-C16-C17-O18 -77°; C16-C17-C19-N20 4° | 8.15 |

**C#C[C@@H]1[C@H]2NC[C@@H]3CCCC[C@@H]3[C@H]2[C@]1(F)CC(=O)c1nncs1**

| conformer | shape | ΔE (kJ/mol) |
| --- | --- | --- |
| 1 | C13-C14-C16-C17 77°; C14-C16-C17-O18 91°; C16-C17-C19-N20 -8° | 0.00 |
| 2 | C13-C14-C16-C17 67°; C14-C16-C17-O18 -83°; C16-C17-C19-N20 13° | 2.41 |
| 3 | C13-C14-C16-C17 69°; C14-C16-C17-O18 -79°; C16-C17-C19-N20 9° | 2.47 |
| 4 | C13-C14-C16-C17 69°; C14-C16-C17-O18 -15°; C16-C17-C19-N20 -2° | 14.33 |
| 5 | C13-C14-C16-C17 -54°; C14-C16-C17-O18 42°; C16-C17-C19-N20 -2° | 16.66 |

**FC[C@@H]1O[C@H]1C1CCC1**

| conformer | shape | ΔE (kJ/mol) |
| --- | --- | --- |
| 1 | F1-C2-C3-O4 163°; O4-C5-C6-C7 40° | 0.00 |
| 2 | F1-C2-C3-O4 161°; O4-C5-C6-C7 -88° | 3.05 |
| 3 | F1-C2-C3-O4 164°; O4-C5-C6-C7 28° | 4.70 |
| 4 | F1-C2-C3-O4 -84°; O4-C5-C6-C7 -87° | 5.54 |
| 5 | F1-C2-C3-O4 -85°; O4-C5-C6-C7 41° | 5.92 |

**NCc1cccc2cc(O)[nH]c12**

| conformer | shape | ΔE (kJ/mol) |
| --- | --- | --- |
| 1 | H13-N1-C2-C3 -179°; N1-C2-C3-C4 -139°; C8-C9-O10-H21 2°; hydrogen bond N11-H···N1 2.29 Å | 0.00 |
| 2 | H13-N1-C2-C3 180°; N1-C2-C3-C4 -136°; C8-C9-O10-H21 -147°; hydrogen bond N11-H···N1 2.27 Å | 8.50 |
| 3 | H13-N1-C2-C3 -61°; N1-C2-C3-C4 99°; C8-C9-O10-H21 3° | 14.87 |
| 4 | H13-N1-C2-C3 174°; N1-C2-C3-C4 69°; C8-C9-O10-H21 0° | 20.96 |
| 5 | H13-N1-C2-C3 63°; N1-C2-C3-C4 179°; C8-C9-O10-H21 0° | 29.35 |